## Computed vibrations (gas phase, harmonic)

### O=C(CC(=O)[C@@H]1C[C@@H]2NCCCC[C@@H]2CO1)c1snnc1Cl, C14H18ClN3O3S

Frequencies (harmonic, cm-1): 21, 26, 37, 51, 59, 90, 107, 128, 139, 165, 187, 204, 208, 224, 247, 274, 295, 321, 341, 371, 383, 393, 410, 445, 463, 475, 493, 515, 547, 574, 594, 608, 636, 640, 665, 696, 716, 757, 791, 806, 831, 841, 876, 885, 918, 923, 940, 949, 967, 993, 1002, 1030, 1043, 1048, 1080, 1109, 1112, 1121, 1143, 1153, 1189, 1197, 1200, 1209, 1241, 1250, 1255, 1260, 1263, 1270, 1281, 1300, 1315, 1317, 1329, 1356, 1359, 1363, 1369, 1372, 1381, 1394, 1405, 1410, 1425, 1447, 1487, 1488, 1492, 1501, 1502, 1510, 1517, 1522, 1736, 1790, 2972, 2994, 2994, 3021, 3030, 3035, 3040, 3046, 3048, 3064, 3071, 3077, 3090, 3094, 3097, 3110, 3130, 3542
Zero-point energy: 8.693 eV
Entropy at 298.15 K (vibrations below 60 cm^-1 counted as 60): 610.7 J/(mol K)
Rotational constants (GHz): 0.332, 0.208, 0.163

### O=C(CC(=O)[C@@H]1C[C@@H]2NCCCC[C@H]2CO1)c1snnc1Cl, C14H18ClN3O3S

Frequencies (harmonic, cm-1): 13, 21, 28, 59, 63, 70, 98, 129, 145, 157, 174, 199, 226, 251, 264, 273, 283, 329, 339, 350, 366, 409, 438, 452, 456, 482, 497, 504, 517, 532, 566, 592, 618, 640, 668, 682, 742, 784, 798, 816, 832, 836, 876, 903, 926, 932, 947, 973, 981, 998, 1022, 1028, 1047, 1065, 1096, 1119, 1119, 1137, 1146, 1154, 1169, 1190, 1207, 1208, 1218, 1225, 1262, 1272, 1274, 1284, 1305, 1314, 1320, 1329, 1341, 1345, 1362, 1378, 1379, 1387, 1394, 1400, 1404, 1411, 1430, 1438, 1481, 1489, 1496, 1500, 1503, 1504, 1504, 1509, 1734, 1771, 2925, 2935, 2950, 2972, 3020, 3026, 3028, 3039, 3044, 3069, 3074, 3075, 3078, 3082, 3101, 3110, 3129, 3526
Zero-point energy: 8.684 eV
Entropy at 298.15 K (vibrations below 60 cm^-1 counted as 60): 614.9 J/(mol K)
Rotational constants (GHz): 0.619, 0.108, 0.102

### O=C(CC(=O)[C@@H]1C[C@H]2NCCCC[C@@H]2CO1)c1snnc1Cl, C14H18ClN3O3S

Frequencies (harmonic, cm-1): 10, 17, 28, 46, 61, 81, 115, 124, 135, 145, 174, 187, 214, 252, 258, 304, 318, 318, 350, 352, 379, 386, 426, 439, 471, 487, 495, 506, 525, 547, 557, 579, 614, 642, 685, 693, 730, 769, 785, 811, 821, 850, 896, 910, 916, 945, 958, 966, 977, 999, 1008, 1033, 1038, 1053, 1089, 1106, 1114, 1121, 1141, 1153, 1162, 1184, 1206, 1209, 1226, 1231, 1270, 1273, 1280, 1287, 1293, 1301, 1308, 1319, 1330, 1334, 1356, 1368, 1376, 1379, 1395, 1403, 1410, 1416, 1428, 1470, 1480, 1483, 1487, 1491, 1504, 1513, 1513, 1521, 1734, 1762, 2952, 2963, 2989, 3002, 3025, 3032, 3033, 3039, 3048, 3056, 3059, 3061, 3083, 3087, 3104, 3109, 3157, 3532
Zero-point energy: 8.688 eV
Entropy at 298.15 K (vibrations below 60 cm^-1 counted as 60): 614.1 J/(mol K)
Rotational constants (GHz): 0.414, 0.127, 0.121

### O=C(CC(=O)[C@@H]1C[C@H]2NCCCC[C@H]2CO1)c1snnc1Cl, C14H18ClN3O3S

Frequencies (harmonic, cm-1): 10, 12, 33, 53, 75, 86, 114, 118, 139, 152, 174, 212, 240, 252, 275, 278, 285, 296, 308, 366, 385, 389, 439, 450, 470, 486, 498, 510, 545, 551, 588, 590, 624, 656, 664, 686, 757, 776, 806, 821, 837, 849, 879, 906, 917, 938, 945, 972, 981, 987, 1003, 1013, 1027, 1070, 1076, 1098, 1119, 1138, 1142, 1154, 1171, 1185, 1192, 1218, 1236, 1245, 1264, 1272, 1281, 1286, 1289, 1296, 1321, 1326, 1350, 1356, 1368, 1375, 1379, 1390, 1399, 1403, 1407, 1408, 1432, 1444, 1481, 1483, 1495, 1497, 1502, 1504, 1507, 1511, 1723, 1786, 2941, 2967, 2991, 3010, 3017, 3024, 3026, 3028, 3053, 3068, 3073, 3075, 3077, 3080, 3102, 3106, 3143, 3522
Zero-point energy: 8.697 eV
Entropy at 298.15 K (vibrations below 60 cm^-1 counted as 60): 610.1 J/(mol K)
Rotational constants (GHz): 0.431, 0.140, 0.121